Isomers, computed (gas phase, 298.15 K)

C7H12O3 (±0.5 kcal/mol)

isomer,ΔH relative to the lowest isomer listed (kcal/mol)
O=C(O)C[C@@H](CO)C1CC1,22.8
CO/C=C\[C@@H](C=O)CCO,48.9
CCC/C=C/CC(=O)OO,74.7
CC(=O)[C@@H]1CCC[C@@H](O)O1,15.4
OC[C@@H](C[C@@H]1CO1)[C@H]1CO1,74.2
C=CO[C@@H](/C=C/CO)OC,64.7
O=C(CO)C[C@@H](O)C1CC1,39.4
C=C(C)CC(=O)OCCO,24.3
CC(C)[C@@H]1C[C@@H](O)OC1=O,0.0
O=C(/C=C/CCO)CCO,34.4
C=CC[C@@H](O)COC(C)=O,22.6
CC(=O)CCC(=O)CCO,14.1

C9H14N2OS (±0.2 kcal/mol)

isomer,ΔH relative to the lowest isomer listed (kcal/mol)
C[S@@](=O)[C@H](CN)Cc1ccncc1,0.0
C[S@@](=O)[C@@H](CN)Cc1ccncc1,0.1

C11H7NS (±0.6 kcal/mol)

isomer,ΔH relative to the lowest isomer listed (kcal/mol)
c1ccc2c(c1)ccc1sncc12,0.0
C#Cc1ccc2ccc(S)cc2n1,45.9
N#Cc1cscc1-c1ccccc1,16.6
N#Cc1ccc2cccc(S)c2c1,8.6
N#Cc1ccc(-c2ccccc2)s1,17.0

C13H12N6O (±0.3 kcal/mol)

isomer,ΔH relative to the lowest isomer listed (kcal/mol)
C#C/C=C\c1ccc(NC(=O)n2nnc(NC)n2)cc1,0.4
C#C/C=C/c1ccc(NC(=O)n2nnc(NC)n2)cc1,0.0

C5H11NO (±0.3 kcal/mol)

isomer,ΔH relative to the lowest isomer listed (kcal/mol)
OC1CCNCC1,0.0
C=CCNCCO,21.3
C=C(C)C[C@@H](N)O,4.3
C/C(=C/CO)CN,13.8

C14H24S (±0.2 kcal/mol)

isomer,ΔH relative to the lowest isomer listed (kcal/mol)
C1CC[C@@H]2CC[C@@H]3SCC[C@H]3C[C@H]2CC1,1.2
C1CC[C@@H]2CC[C@@H]3SCC[C@@H]3C[C@@H]2CC1,0.7
C1CC[C@@H]2CC[C@@H]3SCC[C@H]3C[C@@H]2CC1,2.0
C1CC[C@@H]2CC[C@H]3SCC[C@@H]3C[C@@H]2CC1,0.0

C13H11NO (±0.7 kcal/mol)

isomer,ΔH relative to the lowest isomer listed (kcal/mol)
CC(=O)c1ncccc1-c1ccccc1,5.5
CC(=O)c1ccnc(-c2ccccc2)c1,1.6
O=Cc1ncccc1Cc1ccccc1,10.1
O=Cc1ccnc(Cc2ccccc2)c1,9.5
O=Cc1cc(Cc2ccccc2)ccn1,8.7
CC(=O)c1cccnc1-c1ccccc1,4.6
CC(=O)c1cc(-c2ccccc2)ccn1,0.0
O=Cc1cccnc1Cc1ccccc1,9.8

C8H21NO2Si (±0.5 kcal/mol)

isomer,ΔH relative to the lowest isomer listed (kcal/mol)
COC(CN)(C[Si](C)(C)C)OC,5.8
CN(C)C[C@@H](O)[C@@H](O)[Si](C)(C)C,4.4
CO[C@@](O)(C[Si](C)(C)C)N(C)C,0.0